Distorted molecules, computed positions (Å) and forces (eV/Å, ±0.009). Atoms in the order of the SMILES, hydrogens last

**CN(/C=C/O)CC1CCC1**

Energy above the relaxed shape: 5.880 eV

C1: at (0.230, -1.665, -1.399); force (5.672, -3.493, 3.724)
N2: at (-0.813, -1.179, -0.785); force (-8.064, 4.821, -3.087)
C3: at (-1.449, -0.184, -1.714); force (-5.087, -3.429, 13.711)
C4: at (-1.039, 0.151, -2.791); force (1.109, 3.124, -6.680)
O5: at (-1.684, 0.995, -3.565); force (-2.957, 2.888, -1.865)
C6: at (-0.939, -0.855, 0.548); force (-0.092, 5.204, 2.391)
C7: at (-0.029, 0.450, 1.063); force (2.408, 0.903, -4.239)
C8: at (0.112, 0.917, 2.539); force (0.446, -5.753, -2.268)
C9: at (1.633, 1.070, 2.275); force (2.164, 3.161, 3.531)
C10: at (1.643, 0.179, 1.030); force (-2.646, 2.654, 0.668)
H11: at (0.528, -2.368, -0.513); force (1.047, -0.001, -2.487)
H12: at (0.242, -1.976, -2.380); force (-1.742, -2.173, -1.998)
H13: at (1.009, -0.990, -1.594); force (1.980, 1.807, 0.789)
H14: at (-2.402, 0.314, -1.139); force (2.148, -1.233, -1.963)
H15: at (-0.184, 0.040, -3.288); force (3.664, -1.691, -1.118)
H16: at (-2.527, 1.309, -3.168); force (0.999, -0.501, -0.337)
H17: at (-0.488, -1.566, 1.128); force (0.582, -2.420, 1.595)
H18: at (-1.992, -0.536, 0.975); force (1.603, -1.260, -1.439)
H19: at (0.005, 1.337, 0.284); force (-1.127, -1.394, 1.511)
H20: at (-0.331, -0.063, 2.994); force (1.741, 1.249, 0.354)
H21: at (-0.636, 1.546, 2.758); force (-1.686, 3.404, 1.249)
H22: at (2.422, 0.934, 3.291); force (-2.148, -0.159, -2.967)
H23: at (1.845, 2.234, 2.068); force (-0.557, -2.579, -0.025)
H24: at (2.277, 0.390, 0.176); force (-0.251, 0.285, 0.006)
H25: at (1.686, -0.792, 1.293); force (0.791, -3.411, 0.946)

**O=C(/C=C(/O)CO)CC1CC1**

Energy above the relaxed shape: 0.380 eV

O1: at (-0.983, 0.236, -0.690); force (-0.002, 0.001, 0.000)
C2: at (-0.119, 0.313, 0.173); force (0.008, 0.007, -0.004)
C3: at (-0.336, -0.093, 1.557); force (-0.008, -0.003, 0.027)
C4: at (-1.497, -0.631, 1.978); force (-0.013, -0.010, -0.006)
O5: at (-1.649, -0.985, 3.261); force (0.029, 0.010, -0.005)
C6: at (-2.714, -0.877, 1.110); force (-0.007, 0.036, -0.012)
O7: at (-3.708, -1.560, 1.875); force (0.001, -0.013, 0.004)
C8: at (1.258, 0.866, -0.139); force (-0.007, 0.007, -0.005)
C9: at (1.486, 1.124, -1.598); force (0.046, -0.087, 0.046)
C10: at (2.895, 1.158, -2.117); force (-1.425, -4.251, 4.724)
C11: at (1.987, 0.006, -2.461); force (0.003, 0.001, 0.078)
H12: at (0.460, 0.039, 2.277); force (-0.008, -0.001, -0.010)
H13: at (-2.544, -1.354, 3.328); force (-0.019, -0.009, 0.004)
H14: at (-2.435, -1.426, 0.215); force (0.001, -0.009, -0.005)
H15: at (-3.126, 0.075, 0.781); force (0.011, -0.022, 0.010)
H16: at (-3.757, -2.468, 1.574); force (0.001, 0.014, 0.001)
H17: at (2.007, 0.168, 0.246); force (-0.007, 0.000, -0.007)
H18: at (1.379, 1.783, 0.449); force (-0.001, -0.004, -0.002)
H19: at (0.779, 1.797, -2.060); force (-0.004, 0.018, -0.013)
H20: at (3.106, 1.779, -2.804); force (1.451, 4.365, -4.850)
H21: at (3.691, 0.975, -1.410); force (-0.039, -0.056, 0.051)
H22: at (2.179, -0.943, -1.982); force (-0.011, -0.001, 0.004)
H23: at (1.614, -0.062, -3.470); force (-0.001, 0.005, -0.032)